Distorted molecules: calculated positions (Å) and forces (kcal/mol/Å, ±0.2); atoms in the order of the SMILES, hydrogens last

# CP(C)CSSCS(C)(=O)=O

Energy above the relaxed shape: 12.1 kcal/mol

{"atoms": ["C", "P", "C", "C", "S", "S", "C", "S", "C", "O", "O", "H", "H", "H", "H", "H", "H", "H", "H", "H", "H", "H", "H", "H"],
 "positions": [[-2.182, -2.208, 0.726], [-1.229, -0.826, -0.15], [-2.67, -0.106, -1.087], [-1.179, 0.354, 1.175], [0.099, 0.024, 2.493], [1.746, -0.672, 1.46], [2.621, 0.866, 0.959], [2.192, 1.535, -0.587], [2.292, 0.126, -1.687], [3.218, 2.448, -0.951], [0.873, 1.953, -0.561], [-3.07, -1.856, 1.199], [-2.387, -2.994, 0.059], [-1.516, -2.622, 1.473], [-2.98, -0.732, -1.836], [-2.376, 0.841, -1.527], [-3.51, 0.092, -0.408], [-2.097, 0.411, 1.745], [-0.949, 1.362, 0.725], [3.705, 0.581, 0.925], [2.518, 1.666, 1.664], [3.263, -0.266, -1.674], [1.563, -0.586, -1.436], [2.053, 0.544, -2.687]],
 "forces": [[38.1, 26.1, 3.0], [-25.9, -37.9, -19.9], [18.8, 39.5, 53.1], [23.3, 44.5, 16.8], [-0.4, -4.6, -20.6], [-6.2, 21.7, 7.2], [30.4, -34.3, 13.3], [60.3, -48.7, -33.0], [-13.8, 47.4, -18.9], [15.2, 14.5, -1.2], [-83.8, 28.6, 5.3], [-15.5, 7.4, 6.0], [-9.6, -20.3, -23.5], [2.6, -0.6, 7.2], [-15.2, -38.7, -41.8], [2.5, 2.8, -1.9], [2.9, -2.1, -2.9], [-7.5, 0.2, 3.3], [-5.8, -22.3, 12.4], [-19.6, 6.6, -2.3], [-5.4, 8.0, 13.6], [31.6, -12.0, -0.1], [-22.5, -21.3, 11.0], [5.7, -4.3, 13.8]]}

# NCC(=O)OC(=O)CC1CC1

Energy above the relaxed shape: 36.0 kcal/mol

{"atoms": ["N", "C", "C", "O", "O", "C", "O", "C", "C", "C", "C", "H", "H", "H", "H", "H", "H", "H", "H", "H", "H", "H"],
 "positions": [[0.823, -0.401, 3.265], [0.167, -1.016, 2.269], [-0.699, -0.191, 1.415], [-0.88, 0.969, 1.454], [-1.362, -0.865, 0.486], [-2.067, -0.378, -0.572], [-3.192, -0.606, -0.764], [-1.2, 0.491, -1.379], [0.132, -0.003, -1.822], [1.143, 0.839, -2.407], [1.444, 0.269, -1.036], [1.377, 0.375, 2.923], [0.16, 0.054, 3.985], [-0.459, -1.773, 2.69], [0.85, -1.603, 1.701], [-1.749, 0.694, -2.407], [-1.047, 1.451, -0.946], [0.146, -1.093, -2.123], [1.848, 0.419, -3.124], [0.962, 1.853, -2.528], [2.143, -0.489, -0.784], [1.243, 1.013, -0.117]],
 "forces": [[18.4, 82.7, 108.3], [-37.9, -50.9, -33.5], [-13.1, 2.4, -36.0], [8.8, 69.4, 31.3], [-13.2, -90.3, 8.5], [54.8, 43.5, 9.0], [-50.6, -23.3, -2.0], [-14.4, 25.5, -105.6], [17.1, -92.6, 27.6], [55.3, -31.5, -8.3], [-61.7, 76.4, 61.5], [2.1, -1.3, 1.9], [32.4, -24.6, -37.4], [-16.9, -14.9, 5.1], [12.2, -6.6, -24.8], [13.5, -6.5, 48.5], [-5.9, 17.1, 17.2], [-6.2, 32.3, -2.6], [-15.6, 3.5, -7.2], [-5.2, 39.6, 0.3], [10.5, -12.1, -11.1], [15.6, -37.8, -50.7]]}